Calculated electron affinities of radicals (gas phase, 298.15 K, ±2 kJ/mol)

radical,anion,electron affinity (kJ/mol)
CCC[N]c1cccc(OC(C)=O)c1,CCC[N-]c1cccc(OC(C)=O)c1,193
[CH2]C(=O)Oc1cccc(NCCC)c1,[CH2-]C(=O)Oc1cccc(NCCC)c1,209
CCC[N]c1cccc(OC)c1,CCC[N-]c1cccc(OC)c1,164